Conformers of CCO/C=C/[C@H]1C[C@@H](Nc2ncsn2)CN1, computed (isolated molecules, atoms numbered as in the SMILES, hydrogens last, machine-learned potential, ±0.1 kcal/mol):

conformer	shape	energy above the lowest (kcal/mol)
1	C1-C2-O3-C4 180°; C2-O3-C4-C5 0°; C4-C5-C6-C7 121°; C7-C8-N9-C10 -69°; C8-N9-C10-N11 164°	0.00
2	C1-C2-O3-C4 -179°; C2-O3-C4-C5 -1°; C4-C5-C6-C7 123°; C7-C8-N9-C10 -172°; C8-N9-C10-N11 -166°	0.19
3	C1-C2-O3-C4 -180°; C2-O3-C4-C5 0°; C4-C5-C6-C7 123°; C7-C8-N9-C10 -68°; C8-N9-C10-N11 -27°	1.01
4	C1-C2-O3-C4 -80°; C2-O3-C4-C5 -1°; C4-C5-C6-C7 124°; C7-C8-N9-C10 -173°; C8-N9-C10-N11 -165°	1.49
5	C1-C2-O3-C4 -180°; C2-O3-C4-C5 0°; C4-C5-C6-C7 -138°; C7-C8-N9-C10 -166°; C8-N9-C10-N11 166°	2.34